Calculated electron affinities of radicals (gas phase, 298.15 K, from a machine-learned potential, ±0.5 kcal/mol)

radical: anion; electron affinity (kcal/mol)
FC1CCCC([S])C1: FC1CCCC([S-])C1; 53.5
N#C[C]1CCCC(F)C1: N#C[C-]1CCCC(F)C1; 36.0
N#C[C]1CCCC(S)C1: N#C[C-]1CCCC(S)C1; 35.3
N#CC1CCCC([S])C1: N#CC1CCCC([S-])C1; 59.7
[NH]C1CCCC(Br)C1: [NH-]C1CCCC(Br)C1; 28.8
NC1CCC[C](C=O)C1: NC1CCC[C-](C=O)C1; 40.1
NC1CCCC(C[O])C1: NC1CCCC(C[O-])C1; 45.3
[NH]C1CCCC(Cl)C1: [NH-]C1CCCC(Cl)C1; 28.0
[NH]C1CCCC(N)C1: [NH-]C1CCCC(N)C1; 25.5
[NH]C1CCCC(S)C1: [NH-]C1CCCC(S)C1; 25.8
NC1CCCC([S])C1: NC1CCCC([S-])C1; 50.0
[NH]CC1CCCC(N)C1: [NH-]CC1CCCC(N)C1; 19.3
[NH]C1CCCC(CN)C1: [NH-]C1CCCC(CN)C1; 22.3
NCC1CCCC([O])C1: NCC1CCCC([O-])C1; 50.1
[NH]CC1CCCC(S)C1: [NH-]CC1CCCC(S)C1; 21.8
NCC1CCCC([S])C1: NCC1CCCC([S-])C1; 50.9